Calculated conformers (gas phase, atoms numbered as in the SMILES, hydrogens last, ±0.1 kcal/mol)

**Cl/C=C/C=C/c1ccccc1**

conformer: shape, relative energy (kcal/mol)
1: C2-C3-C4-C5 -180°; C4-C5-C6-C7 179°, 0.00
2: C2-C3-C4-C5 35°; C4-C5-C6-C7 -167°, 3.10

**Cl/C=C\C=C\c1ccccc1**

1: C2-C3-C4-C5 180°; C4-C5-C6-C7 0°, 0.00
2: C2-C3-C4-C5 -16°; C4-C5-C6-C7 166°, 4.03

**ClC/C=C/C=C\C1CCC1**

1: Cl1-C2-C3-C4 115°; C3-C4-C5-C6 180°; C5-C6-C7-C8 -130°, 0.00
2: Cl1-C2-C3-C4 1°; C3-C4-C5-C6 -179°; C5-C6-C7-C8 128°, 0.69
3: Cl1-C2-C3-C4 118°; C3-C4-C5-C6 -179°; C5-C6-C7-C8 -180°, 1.85
4: Cl1-C2-C3-C4 117°; C3-C4-C5-C6 -179°; C5-C6-C7-C8 179°, 1.88

**ClC/C=C\C=C/C1CCC1**

1: Cl1-C2-C3-C4 -110°; C3-C4-C5-C6 -178°; C5-C6-C7-C8 128°, 0.00
2: Cl1-C2-C3-C4 -122°; C3-C4-C5-C6 57°; C5-C6-C7-C8 131°, 0.77
3: Cl1-C2-C3-C4 117°; C3-C4-C5-C6 177°; C5-C6-C7-C8 179°, 0.86
4: Cl1-C2-C3-C4 112°; C3-C4-C5-C6 177°; C5-C6-C7-C8 -131°, 1.10

**Clc1ccc(/C=C/C=C/Br)cc1**

1: C4-C5-C6-C7 -180°; C6-C7-C8-C9 180°, 0.00
2: C4-C5-C6-C7 -166°; C6-C7-C8-C9 35°, 3.09

**Clc1ccc(/C=C/C=C\Br)cc1**

1: C4-C5-C6-C7 1°; C6-C7-C8-C9 -180°, 0.00
2: C4-C5-C6-C7 -167°; C6-C7-C8-C9 27°, 4.30